Distorted molecules, calculated positions (Å), displacements from the relaxed shape (Å), forces (eV/Å, ±0.009) and work on the way back, half of force times distance (eV). Atoms in the order of the SMILES, hydrogens last

**CC(=O)NCC(=O)/C=C(\O)N(C)C**

{"atoms": ["C", "C", "O", "N", "C", "C", "O", "C", "C", "O", "N", "C", "C", "H", "H", "H", "H", "H", "H", "H", "H", "H", "H", "H", "H", "H", "H"],
 "positions": [[-1.17, 4.96, -1.44], [-1.62, 3.68, -0.87], [-2.8, 3.55, -0.57], [-0.78, 2.64, -0.77], [-1.09, 1.38, -0.17], [0.1, 0.47, -0.11], [1.19, 0.95, -0.56], [-0.06, -0.78, 0.33], [1.01, -1.7, 0.43], [2.21, -1.26, 0.03], [0.97, -2.95, 0.84], [-0.31, -3.51, 1.27], [2.11, -3.84, 0.75], [-1.71, 5.21, -2.27], [-0.09, 4.88, -1.81], [-1.2, 5.74, -0.71], [0.23, 2.76, -1.02], [-1.88, 0.95, -0.81], [-1.48, 1.53, 0.85], [-1.03, -1.14, 0.63], [2.06, -0.31, -0.29], [-0.98, -3.6, 0.43], [-0.76, -2.82, 1.96], [-0.15, -4.45, 1.69], [2.97, -3.31, 0.46], [1.91, -4.58, -0.01], [2.25, -4.31, 1.7]],
 "displacements": [[-0.05, 0.01, 0.03], [0.02, 0.02, 0.01], [0.0, 0.03, -0.04], [-0.05, -0.03, -0.02], [0.0, -0.02, 0.01], [-0.02, -0.02, 0.03], [-0.03, 0.0, -0.04], [0.01, 0.04, -0.01], [-0.02, -0.02, 0.04], [0.0, 0.02, 0.04], [0.01, -0.01, 0.0], [0.0, -0.01, 0.01], [0.01, 0.01, 0.0], [0.04, -0.01, 0.04], [-0.01, 0.0, -0.02], [0.01, 0.01, 0.01], [0.0, -0.02, -0.01], [0.01, 0.02, -0.05], [0.01, 0.0, 0.02], [0.02, 0.0, -0.01], [-0.02, 0.0, 0.01], [0.01, 0.01, 0.01], [0.01, 0.04, -0.05], [-0.02, 0.02, -0.01], [-0.02, -0.02, -0.03], [-0.01, 0.03, 0.0], [0.0, 0.03, -0.01]],
 "forces": [[3.98, -0.64, 0.53], [-1.15, -0.75, -0.08], [-0.83, -0.07, 0.52], [3.43, 0.84, -0.6], [-1.41, 0.16, 0.17], [1.15, 3.05, -1.78], [0.07, -0.34, 0.34], [-0.98, -3.77, 1.68], [1.6, 1.74, -1.2], [-0.54, -0.63, 0.35], [-1.0, -0.22, 0.43], [0.33, 1.59, -0.87], [-0.82, -0.3, -0.15], [-1.64, 0.57, -1.74], [-1.13, 0.2, 0.56], [-0.17, 0.36, 0.36], [-1.58, -0.23, 0.46], [0.02, -0.31, 0.6], [-0.09, -0.19, -0.47], [-0.08, 0.25, -0.03], [-0.1, 0.19, -0.03], [-0.26, -0.14, -0.43], [-0.16, 0.0, 0.47], [0.29, -1.3, 0.76], [0.96, 0.74, -0.18], [-0.07, -0.42, -0.16], [0.18, -0.35, 0.47]],
 "work": [[0.09], [0.02], [0.01], [0.09], [0.0], [0.07], [0.01], [0.09], [0.06], [0.0], [0.0], [0.01], [0.01], [0.07], [0.0], [0.0], [0.0], [0.02], [0.01], [0.0], [0.0], [0.0], [0.01], [0.02], [0.01], [0.01], [0.01]]}

Sum of the work: 0.62 eV. Energy above the relaxed shape: 0.59 eV

**C[Si](C)(C)/C=C/C=C/C=C\C(F)(F)F**

{"atoms": ["C", "Si", "C", "C", "C", "C", "C", "C", "C", "C", "C", "F", "F", "F", "H", "H", "H", "H", "H", "H", "H", "H", "H", "H", "H", "H", "H", "H", "H"],
 "positions": [[4.23, -0.31, -1.24], [2.53, 0.46, -1.3], [1.82, 0.34, -3.02], [2.62, 2.26, -0.8], [1.43, -0.45, -0.1], [0.13, -0.16, 0.09], [-0.74, -0.86, 1.02], [-2.04, -0.56, 1.21], [-2.84, -1.3, 2.15], [-4.14, -1.16, 2.48], [-5.12, -0.17, 1.94], [-4.62, 0.67, 1.04], [-6.26, -0.86, 1.31], [-5.62, 0.58, 2.94], [4.91, 0.19, -1.93], [4.66, -0.25, -0.24], [4.19, -1.36, -1.52], [1.73, -0.7, -3.33], [2.45, 0.86, -3.74], [0.82, 0.78, -3.06], [3.02, 2.37, 0.21], [3.26, 2.83, -1.48], [1.63, 2.72, -0.81], [1.83, -1.27, 0.49], [-0.34, 0.65, -0.47], [-0.29, -1.68, 1.58], [-2.48, 0.25, 0.64], [-2.32, -2.1, 2.67], [-4.58, -1.81, 3.21]],
 "displacements": [[0.0, 0.0, 0.0], [0.0, 0.0, 0.0], [0.0, 0.0, 0.0], [0.0, 0.0, 0.0], [0.0, 0.0, 0.0], [0.0, 0.0, 0.0], [0.0, 0.0, 0.0], [0.0, 0.0, 0.0], [0.0, 0.0, 0.0], [0.0, 0.0, 0.0], [0.0, 0.0, 0.0], [0.0, 0.0, 0.0], [-0.1, -0.06, -0.06], [0.0, 0.0, 0.0], [0.0, 0.0, 0.0], [0.0, 0.0, 0.0], [0.0, 0.0, 0.0], [0.0, 0.0, 0.0], [0.0, 0.0, 0.0], [0.0, 0.0, 0.0], [0.0, 0.0, 0.0], [0.0, 0.0, 0.0], [0.0, 0.0, 0.0], [0.0, 0.0, 0.0], [0.0, 0.0, 0.0], [0.0, 0.0, 0.0], [0.0, 0.0, 0.0], [0.0, 0.0, 0.0], [0.0, 0.0, 0.0]],
 "forces": [[-0.02, 0.01, 0.0], [0.03, 0.01, -0.03], [0.0, 0.01, 0.01], [0.01, 0.0, -0.01], [0.0, -0.01, 0.01], [-0.01, 0.02, -0.02], [0.0, -0.02, 0.02], [-0.01, -0.02, 0.0], [0.05, 0.02, -0.06], [-0.46, -0.12, -0.17], [-1.55, -0.6, -0.87], [-0.48, -0.48, 0.17], [2.59, 1.61, 1.45], [-0.13, -0.46, -0.53], [0.0, -0.01, 0.0], [0.01, 0.0, 0.01], [0.01, 0.0, 0.0], [0.0, -0.01, 0.0], [0.0, 0.0, 0.0], [0.0, -0.01, 0.0], [0.01, 0.0, 0.0], [-0.02, -0.01, 0.01], [0.0, 0.0, 0.0], [0.0, 0.0, 0.0], [0.0, -0.01, 0.01], [-0.01, 0.01, 0.0], [0.0, 0.01, -0.01], [-0.01, 0.04, 0.01], [0.0, 0.0, 0.01]],
 "work": [[0.0], [0.0], [0.0], [0.0], [0.0], [0.0], [0.0], [0.0], [0.0], [0.0], [0.0], [0.0], [0.22], [0.0], [0.0], [0.0], [0.0], [0.0], [0.0], [0.0], [0.0], [0.0], [0.0], [0.0], [0.0], [0.0], [0.0], [0.0], [0.0]]}

Sum of the work: 0.22 eV. Energy above the relaxed shape: 0.26 eV

**OC/C=C/C=C/C1CC1**

{"atoms": ["O", "C", "C", "C", "C", "C", "C", "C", "C", "H", "H", "H", "H", "H", "H", "H", "H", "H", "H", "H", "H"],
 "positions": [[2.83, 3.47, -0.71], [2.85, 2.44, 0.13], [1.66, 1.82, 0.34], [1.24, 0.44, 0.09], [-0.01, -0.15, 0.4], [-0.27, -1.47, 0.05], [-1.59, -2.08, 0.35], [-2.86, -1.25, 0.53], [-2.59, -2.04, -0.84], [2.27, 3.13, -1.65], [3.61, 1.6, -0.35], [3.31, 2.86, 0.95], [0.81, 2.43, 0.78], [2.11, -0.2, -0.34], [-0.73, 0.51, 0.81], [0.49, -1.97, -0.36], [-1.55, -3.06, 0.91], [-2.75, -0.25, 0.47], [-3.64, -1.69, 1.15], [-2.35, -1.51, -1.71], [-3.18, -3.05, -0.91]],
 "displacements": [[0.0, 0.0, 0.11], [-0.08, 0.07, 0.05], [0.06, 0.06, -0.03], [-0.06, -0.04, -0.01], [-0.02, -0.03, 0.03], [0.0, -0.06, -0.06], [-0.02, 0.0, 0.03], [-0.02, 0.04, 0.07], [0.0, 0.05, -0.05], [-0.09, -0.04, -0.05], [0.0, -0.01, -0.04], [-0.06, 0.07, -0.04], [-0.03, 0.01, -0.01], [0.05, -0.04, 0.0], [0.03, 0.0, 0.01], [-0.03, 0.06, -0.05], [-0.03, -0.07, 0.02], [0.04, -0.03, 0.09], [-0.06, -0.03, 0.0], [-0.01, 0.03, -0.02], [-0.02, -0.06, 0.04]],
 "forces": [[-3.03, 1.74, -6.89], [5.54, -3.39, -2.5], [-7.94, -5.32, 1.42], [4.49, 3.26, -0.32], [0.32, -2.01, -1.33], [-2.8, 4.66, 3.2], [-0.7, -0.99, -0.73], [0.85, -4.39, -1.64], [-1.66, -2.6, 3.62], [2.44, 1.55, 4.14], [-1.29, 1.5, 1.45], [1.02, 0.34, 2.47], [1.01, -0.45, -0.49], [-1.7, 0.8, 0.66], [-0.79, 0.2, 0.5], [2.55, -2.27, -1.56], [-0.05, 1.05, -0.71], [0.07, 3.12, -0.04], [0.25, 0.31, -0.05], [0.34, 0.62, -0.96], [1.05, 2.27, -0.25]],
 "work": [[0.38], [0.4], [0.42], [0.2], [-0.01], [0.24], [0.0], [0.15], [0.16], [0.24], [0.04], [0.07], [0.01], [0.06], [0.01], [0.07], [0.04], [0.05], [0.01], [-0.02], [0.08]]}

Sum of the work: 2.61 eV. Energy above the relaxed shape: 2.72 eV